Calculated conformers of CCO[C@@H]1C[C@@H](B(O)OC(=O)OC)CN1 (isolated molecules, atoms numbered as in the SMILES, hydrogens last, ±0.4 kJ/mol):

{"conformer": "1", "shape": "C1-C2-O3-C4 -177°; C2-O3-C4-C5 -83°; C5-C6-B7-O8 -110°; C6-B7-O8-H25 178°; C6-B7-O9-C10 -178°; hydrogen bond O8-H···O11 1.87 Å", "delta_e_kj_per_mol": 0.00}
{"conformer": "2", "shape": "C1-C2-O3-C4 174°; C2-O3-C4-C5 -180°; C5-C6-B7-O8 -2°; C6-B7-O8-H25 180°; C6-B7-O9-C10 9°", "delta_e_kj_per_mol": 14.31}
{"conformer": "3", "shape": "C1-C2-O3-C4 79°; C2-O3-C4-C5 177°; C5-C6-B7-O8 119°; C6-B7-O8-H25 -178°; C6-B7-O9-C10 -18°", "delta_e_kj_per_mol": 19.77}
{"conformer": "4", "shape": "C1-C2-O3-C4 -177°; C2-O3-C4-C5 -83°; C5-C6-B7-O8 35°; C6-B7-O8-H25 178°; C6-B7-O9-C10 -10°", "delta_e_kj_per_mol": 21.38}
{"conformer": "5", "shape": "C1-C2-O3-C4 179°; C2-O3-C4-C5 179°; C5-C6-B7-O8 130°; C6-B7-O8-H25 -1°; C6-B7-O9-C10 -13°", "delta_e_kj_per_mol": 24.53}